# Geometry, calculated (gas phase, Å, at the energy minimum)

## COC(=O)C#CCC(F)F, C6H6F2O2

16
COC(=O)C#CCC(F)F
O 1.7194 -0.7906 2.1642
F -2.2711 1.7141 -1.5827
O 0.0527 -1.9201 1.1563
H -0.9020 0.9238 -2.7822
C 0.3300 -3.0150 2.0403
C 0.0031 2.2102 -1.2581
H 0.8997 2.4565 -1.8263
H -0.3120 3.1041 -0.7199
F -1.2349 2.8561 -3.1287
H -0.3804 -3.7868 1.7710
H 1.3506 -3.3606 1.9008
C 0.8440 -0.8586 1.3412
C -1.0924 1.8452 -2.2350
H 0.1943 -2.7073 3.0733
C 0.5132 0.2048 0.4155
C 0.2858 1.1244 -0.3295

Rotational constants (GHz): 3.690, 0.448, 0.413

## O=C(O)C/C=N\CC(=O)O, C5H7NO4

17
O=C(O)C/C=N\CC(=O)O
C 0.5339 0.5324 3.0146
C -0.5406 -0.3844 -2.6332
O 1.3524 -0.4592 3.3707
O -1.2996 0.4525 -3.3615
C 0.0935 0.5021 1.5569
H 0.9020 -1.6437 -0.8683
O -0.0468 -1.3848 -3.0783
H 1.4832 -1.0018 2.5711
O 0.1663 1.3847 3.7733
C 0.4500 -0.7917 -0.3723
H 0.3806 1.4563 1.1099
H -0.0017 1.1199 -1.2399
H -0.9977 0.4552 1.5502
H -1.4093 0.2037 -0.7905
N 0.6864 -0.6286 0.8650
C -0.4077 0.1057 -1.2154
H -1.3448 0.0818 -4.2522

Rotational constants (GHz): 4.403, 0.465, 0.423